Conformers of NC(=O)[C@@H]1CC[C@@H](CCO)C1 (calculated, isolated molecules, atoms numbered as in the SMILES, hydrogens last, from a machine-learned potential, ±0.1 kcal/mol)

conformer: shape | ΔE (kcal/mol)
1: H12-N1-C2-O3 -7°; N1-C2-C4-C5 -83°; C6-C7-C8-C9 178°; C7-C8-C9-O10 58°; C8-C9-O10-H24 -67° | 0.00
2: H12-N1-C2-O3 -9°; N1-C2-C4-C5 -84°; C6-C7-C8-C9 -179°; C7-C8-C9-O10 176°; C8-C9-O10-H24 179° | 0.86
3: H12-N1-C2-O3 4°; N1-C2-C4-C5 -142°; C6-C7-C8-C9 -179°; C7-C8-C9-O10 180°; C8-C9-O10-H24 -60° | 0.89
4: H12-N1-C2-O3 -10°; N1-C2-C4-C5 -81°; C6-C7-C8-C9 -61°; C7-C8-C9-O10 -56°; C8-C9-O10-H24 -58° | 0.96
5: H12-N1-C2-O3 -173°; N1-C2-C4-C5 -85°; C6-C7-C8-C9 -73°; C7-C8-C9-O10 68°; C8-C9-O10-H24 177° | 1.20